# Computed electron affinities of radicals (gas phase, 298.15 K, ±0.6 kcal/mol)

radical: anion | electron affinity (kcal/mol)
- [NH]S(=O)(=O)C=Cc1csnc1F: [NH-]S(=O)(=O)C=Cc1csnc1F | 85.3
- [NH]S(=O)(=O)CC(=O)Nc1ccn(C(F)F)c1: [NH-]S(=O)(=O)CC(=O)Nc1ccn(C(F)F)c1 | 90.4
- NS(=O)(=O)[CH]C(=O)Nc1ccn(C(F)F)c1: NS(=O)(=O)[CH-]C(=O)Nc1ccn(C(F)F)c1 | 73.1
- NS(=O)(=O)CC(=O)[N]c1ccn(C(F)F)c1: NS(=O)(=O)CC(=O)[N-]c1ccn(C(F)F)c1 | 77.1
- [NH]S(=O)(=O)CCC(=NO)c1onnc1F: [NH-]S(=O)(=O)CCC(=NO)c1onnc1F | 83.1
- NS(=O)(=O)[CH]CC(=NO)c1onnc1F: NS(=O)(=O)[CH-]CC(=NO)c1onnc1F | 57.0
- NS(=O)(=O)CCC(=N[O])c1onnc1F: NS(=O)(=O)CCC(=N[O-])c1onnc1F | 73.0
- [NH]S(=O)(=O)CCn1ccnc1Cl: [NH-]S(=O)(=O)CCn1ccnc1Cl | 86.2
- NS(=O)(=O)[CH]Cn1ccnc1Cl: NS(=O)(=O)[CH-]Cn1ccnc1Cl | 62.5
- [NH]S(=O)(=O)COC1(S(=O)(=O)CC=Nc2nnno2)CC1: [NH-]S(=O)(=O)COC1(S(=O)(=O)CC=Nc2nnno2)CC1 | 92.5
- NS(=O)(=O)[CH]OC1(S(=O)(=O)CC=Nc2nnno2)CC1: NS(=O)(=O)[CH-]OC1(S(=O)(=O)CC=Nc2nnno2)CC1 | 54.2
- NS(=O)(=O)COC1(S(=O)(=O)[CH]C=Nc2nnno2)CC1: NS(=O)(=O)COC1(S(=O)(=O)[CH-]C=Nc2nnno2)CC1 | 101.1
- [NH]S(=O)(=O)COc1ccon1: [NH-]S(=O)(=O)COc1ccon1 | 84.7
- NS(=O)(=O)[CH]Oc1ccon1: NS(=O)(=O)[CH-]Oc1ccon1 | 54.0